Reaction energies (computed, gas phase, 298.15 K, from a machine-learned potential, ±0.02 eV)

reaction	type	reaction enthalpy (eV)	ΔG (eV)
COC1CCC1CN + [H][H] = CCC(CCN)OC	opening of the four-membered ring with hydrogen	-1.344	-1.036
COC1CCC1CN + ClCl = COC1CC(Cl)C1CN + Cl	chlorination of a saturated carbon	-1.368	-1.346
COC1CCC1CN + C = CN + COC1CCC1C	exchange of groups with methane	0.206	0.126
COC1CCC1CN + [H][H] = COCCCCCN	opening of the four-membered ring with hydrogen	-1.242	-0.938
COCC1CCC1 + ClCl = COC(Cl)C1CCC1 + Cl	chlorination of a saturated carbon	-1.548	-1.522
COCC1CCC1 + ClCl = COCC1(Cl)CCC1 + Cl	chlorination of a saturated carbon	-1.449	-1.413
COCC1CCC1 + [H][H] = CCC(C)COC	opening of the four-membered ring with hydrogen	-1.525	-1.209
COCC1CCC1 + [H][H] = CCCCCOC	opening of the four-membered ring with hydrogen	-1.479	-1.183
CP(C)C1CCC1 + [H][H] = CCC(C)P(C)C	opening of the four-membered ring with hydrogen	-1.483	-1.160
CP(C)C1CCC1 + ClCl = CP(C)C1CCC1Cl + Cl	chlorination of a saturated carbon	-1.423	-1.394
CP(C)C1CCC1 + ClCl = CP(C)C1CC(Cl)C1 + Cl	chlorination of a saturated carbon	-1.407	-1.375
CP(C)C1CCC1 + [H][H] = CCCCP(C)C	opening of the four-membered ring with hydrogen	-1.495	-1.188